Electron affinities of radicals, calculated (gas phase, 298.15 K, ±2 kJ/mol):

radical: anion, electron affinity (kJ/mol)
[CH2]S(=O)C(F)C[N+](=O)[O-]: [CH2-]S(=O)C(F)C[N+](=O)[O-], 246.7
CS(=O)[C](F)C[N+](=O)[O-]: CS(=O)[C-](F)C[N+](=O)[O-], 229.0
CSC(F)[CH]S(C)(=O)=O: CSC(F)[CH-]S(C)(=O)=O, 275.9
[CH2]S(=O)(=O)CC(F)SC: [CH2-]S(=O)(=O)CC(F)SC, 234.7
CSCC(F)[CH]C#N: CSCC(F)[CH-]C#N, 222.3
FC(Cl)C[S]: FC(Cl)C[S-], 246.9